**Reaction thermochemistry, calculated (isolated molecules, 298.15 K, ±0.7 kcal/mol)**

{"reaction": "CCC1CC(C(N)=O)C(=O)O1 + chlorine (ClCl) ⇌ CCC1(Cl)CC(C(N)=O)C(=O)O1 + hydrogen chloride (Cl)", "type": "chlorination of a saturated carbon", "heat_of_reaction_kcal_per_mol": -32.4}
{"reaction": "CCC1CC(C(N)=O)C(=O)O1 + water (O) ⇌ CCC1CC(C(=O)O)C(=O)O1 + ammonia (N)", "type": "hydrolysis of the C(=O)-N bond", "heat_of_reaction_kcal_per_mol": 4.2}